Molecules relaxed and distorted: calculated positions (Å); atoms in the order of the SMILES, hydrogens last

C=C(C)/C=C/C=N/O

Relaxed:
17
positions
C -1.93 1.56 1.41
C -1.38 0.79 0.45
C -2.15 0.35 -0.76
C 0.00 0.35 0.59
C 0.66 -0.42 -0.29
C 2.04 -0.81 -0.08
N 2.62 -1.55 -0.96
O 3.94 -1.81 -0.57
H -2.95 1.89 1.33
H -1.36 1.86 2.27
H -2.20 -0.73 -0.82
H -3.16 0.75 -0.73
H -1.67 0.71 -1.67
H 0.53 0.69 1.48
H 0.19 -0.78 -1.19
H 2.58 -0.48 0.80
H 4.26 -2.36 -1.29

0.18 eV higher:
17
positions
C -1.93 1.56 1.41
C -1.38 0.79 0.45
C -2.15 0.35 -0.76
C 0.00 0.35 0.59
C 0.66 -0.42 -0.29
C 2.04 -0.81 -0.08
N 2.62 -1.55 -0.96
O 3.94 -1.81 -0.57
H -2.95 1.89 1.33
H -1.36 1.86 2.27
H -2.20 -0.73 -0.82
H -3.16 0.75 -0.73
H -1.67 0.71 -1.67
H 0.53 0.69 1.48
H 0.19 -0.78 -1.19
H 2.58 -0.48 0.80
H 4.23 -2.32 -1.23

[N-]=[N+]=NC(=O)c1ccc(O)cc1

7.38 eV higher:
17
positions
N 5.13 -0.58 -0.09
N 4.03 -0.27 -0.04
N 2.75 -0.11 0.37
C 2.06 -0.33 -0.71
O 2.33 -0.92 -1.77
C 0.56 -0.12 -0.39
C 0.01 0.38 1.02
C -1.25 0.54 1.17
C -2.07 0.27 0.30
O -3.59 0.42 0.53
C -1.93 -0.20 -0.84
C -0.33 -0.45 -1.48
H 0.98 0.54 1.78
H -1.40 0.88 2.12
H -3.56 0.74 1.36
H -2.48 -0.28 -1.66
H -0.31 -0.89 -2.26

Relaxed:
17
positions
N 5.05 -0.53 -0.13
N 3.96 -0.36 0.09
N 2.78 -0.13 0.42
C 1.87 -0.41 -0.65
O 2.24 -0.81 -1.73
C 0.47 -0.15 -0.29
C 0.10 0.31 0.97
C -1.24 0.55 1.27
C -2.21 0.32 0.30
O -3.53 0.53 0.53
C -1.85 -0.14 -0.97
C -0.51 -0.37 -1.26
H 0.86 0.49 1.72
H -1.52 0.90 2.25
H -3.65 0.84 1.42
H -2.62 -0.31 -1.70
H -0.21 -0.73 -2.23

CC(=O)[C@@H]1C=C1c1cccs1

Relaxed:
19
positions
C 0.02 -1.05 -2.43
C 0.11 -2.04 -1.29
O 0.82 -3.02 -1.34
C -0.70 -1.77 -0.07
C -1.97 -0.95 -0.14
C -0.94 -0.34 0.37
C -0.25 0.77 0.94
C 1.08 0.81 1.29
C 1.46 2.06 1.82
C 0.42 2.95 1.87
S -1.03 2.27 1.27
H 0.31 -0.06 -2.10
H -1.01 -0.98 -2.79
H 0.67 -1.39 -3.23
H -0.60 -2.54 0.69
H -3.01 -0.97 -0.42
H 1.73 -0.04 1.16
H 2.46 2.30 2.15
H 0.43 3.97 2.22

1.20 eV higher:
19
positions
C 0.06 -1.02 -2.44
C 0.04 -2.10 -1.30
O 0.87 -2.99 -1.39
C -0.72 -1.71 -0.07
C -1.97 -1.01 -0.12
C -0.91 -0.33 0.39
C -0.25 0.82 0.96
C 1.13 0.88 1.28
C 1.47 2.13 1.78
C 0.38 3.06 1.87
S -1.10 2.21 1.26
H 0.28 -0.04 -2.06
H -0.99 -0.97 -2.75
H 0.65 -1.36 -3.22
H -0.69 -2.54 0.76
H -3.00 -0.99 -0.47
H 1.77 -0.05 1.16
H 2.41 2.33 2.15
H 0.42 4.04 2.30